Distorted molecules, calculated positions (Å) and forces (eV/Å, ±0.009). Atoms in the order of the SMILES, hydrogens last

## C/C(=C/F)C(C)(C)C

Energy above the relaxed shape: 0.363 eV

atom x y z Fx Fy Fz
C1 -1.140 -0.364 1.711 0.026 1.602 0.446
C2 -0.993 -0.085 0.265 1.449 0.361 -0.867
C3 -2.099 0.051 -0.433 -1.449 -0.439 0.062
F4 -2.209 0.270 -1.750 0.174 0.171 -0.303
C5 0.446 0.075 -0.307 -1.073 -1.325 1.288
C6 0.472 0.319 -1.781 2.240 3.527 -0.118
C7 1.175 -1.259 -0.027 1.847 1.709 0.543
C8 1.128 1.185 0.460 1.149 0.088 -0.851
H9 -0.701 0.456 2.310 -0.176 -0.417 -0.211
H10 -0.671 -1.258 1.999 0.698 -1.214 0.355
H11 -2.170 -0.430 1.989 -0.676 -0.049 0.139
H12 -3.089 -0.102 -0.006 0.233 0.138 0.018
H13 1.574 0.431 -2.097 -1.517 -0.246 0.369
H14 0.038 -0.425 -2.348 -0.943 -1.536 -1.099
H15 -0.010 1.317 -2.022 0.463 -1.210 0.130
H16 2.211 -1.200 -0.440 -0.693 -0.023 0.182
H17 1.301 -1.435 1.041 -0.135 -0.039 -0.001
H18 0.697 -2.074 -0.464 -0.916 -1.359 -0.759
H19 1.227 0.993 1.506 -0.036 -0.212 0.631
H20 2.139 1.324 0.060 -0.007 -0.168 0.098
H21 0.660 2.134 0.320 -0.659 0.642 -0.053

Bond to hydrogen, length, relaxed length, force on H away from its neighbour:
C1–H9 1.106 1.090 -0.493
C1–H10 1.050 1.090 1.443
C1–H11 1.069 1.088 0.691
C3–H12 1.089 1.081 -0.224
C6–H13 1.152 1.092 -1.576
C6–H14 1.031 1.087 2.109
C6–H15 1.134 1.088 -1.289
C7–H16 1.117 1.092 -0.711
C7–H17 1.090 1.089 -0.010
C7–H18 1.041 1.090 1.803
C8–H19 1.068 1.088 0.653
C8–H20 1.096 1.091 -0.064
C8–H21 1.067 1.090 0.867

## CC[C@@H](Cc1ccc(C(F)(F)F)cc1)OC(C)=O

Energy above the relaxed shape: 2.270 eV

atom x y z Fx Fy Fz
C1 -1.553 -2.958 -0.024 3.245 -0.311 -0.377
C2 -1.295 -1.566 -0.592 0.726 -1.776 -3.290
C3 -1.174 -0.545 0.380 -2.625 2.647 2.713
C4 -0.910 0.837 -0.087 0.864 0.934 -3.544
C5 0.576 0.985 -0.550 -3.140 -0.391 1.421
C6 0.836 0.994 -1.883 5.463 -0.600 0.082
C7 2.275 0.952 -2.257 -0.657 1.330 0.293
C8 3.305 1.119 -1.271 -5.900 -1.482 -1.783
C9 4.679 1.050 -1.691 -1.166 6.661 0.155
F10 4.833 1.660 -2.887 -0.123 0.313 -0.608
F11 5.377 1.794 -0.827 1.033 0.665 0.856
F12 5.219 -0.025 -1.782 2.727 -6.892 -0.291
C13 2.807 1.129 0.033 5.781 0.153 1.128
C14 1.558 1.017 0.448 -2.246 0.580 -0.091
O15 -2.528 -0.466 1.066 0.541 -0.107 -0.414
C16 -2.569 0.101 2.291 0.333 -1.184 -1.020
C17 -3.968 0.048 2.798 -0.090 4.704 1.840
O18 -1.581 0.483 2.860 -0.041 0.414 0.421
H19 -0.696 -3.210 0.705 -1.325 0.154 -1.067
H20 -1.553 -3.697 -0.845 -0.014 0.245 0.537
H21 -2.453 -2.992 0.497 -1.548 -0.077 0.851
H22 -2.094 -1.322 -1.324 0.384 0.040 0.397
H23 -0.316 -1.500 -1.186 -1.237 -0.518 0.648
H24 -0.498 -0.728 1.156 1.163 -0.792 1.188
H25 -1.567 1.084 -0.986 0.689 -0.434 1.023
H26 -1.123 1.590 0.622 -0.175 0.453 1.114
H27 0.146 0.838 -2.639 -1.419 0.039 -1.089
H28 2.572 1.000 -3.322 -0.390 -0.316 0.704
H29 3.636 1.194 0.767 -0.814 0.053 -0.086
H30 1.309 1.109 1.507 -0.064 -0.287 -0.396
H31 -4.379 -0.876 2.791 -0.852 -3.102 -0.038
H32 -4.670 0.663 2.144 1.091 -0.468 0.910
H33 -3.956 0.453 3.898 -0.218 -0.646 -2.187

Bond to hydrogen, length, relaxed length, force on H away from its neighbour:
C1–H19 1.153 1.090 -1.693
C1–H20 1.105 1.089 -0.563
C1–H21 1.040 1.089 1.768
C2–H22 1.111 1.093 -0.529
C2–H23 1.147 1.091 -1.421
C3–H24 1.045 1.091 1.773
C4–H25 1.141 1.092 -1.297
C4–H26 1.056 1.089 1.106
C6–H27 1.035 1.081 1.735
C7–H28 1.107 1.081 -0.796
C13–H29 1.109 1.080 -0.662
C14–H30 1.092 1.082 -0.394
C17–H31 1.011 1.088 3.181
C17–H32 1.140 1.088 -1.447
C17–H33 1.172 1.084 -2.278

## CC(=O)O/C(=C/CC#N)C1CC1

Energy above the relaxed shape: 0.627 eV

atom x y z Fx Fy Fz
C1 0.262 -2.352 -2.765 3.030 0.164 -2.905
C2 -0.332 -1.658 -1.662 -3.855 -0.818 2.261
O3 -1.352 -2.069 -1.087 1.862 0.872 -0.777
O4 0.260 -0.515 -1.348 0.579 1.102 -0.137
C5 -0.223 0.215 -0.251 -0.088 -0.399 0.944
C6 -0.699 1.444 -0.442 0.555 0.043 -1.949
C7 -1.183 2.370 0.619 0.367 -1.049 1.738
C8 -0.263 3.487 0.858 -0.383 -0.513 -0.080
N9 0.459 4.363 1.051 0.392 0.445 0.083
C10 -0.056 -0.490 1.059 -3.430 -0.305 -1.506
C11 0.668 0.129 2.170 0.316 2.516 1.424
C12 1.249 -0.967 1.413 2.713 -3.699 0.728
H13 -0.257 -3.245 -3.079 -0.226 -0.053 0.339
H14 0.342 -1.662 -3.682 -0.168 -0.879 1.386
H15 1.346 -2.602 -2.528 -1.282 0.212 -0.239
H16 -0.663 1.815 -1.499 -0.207 -0.253 1.108
H17 -2.136 2.781 0.365 -0.654 0.223 -0.214
H18 -1.314 1.797 1.599 0.183 0.840 -1.275
H19 -0.929 -1.136 1.294 0.814 0.472 -0.143
H20 1.080 1.137 1.963 -0.276 -0.754 0.365
H21 0.313 -0.025 3.195 0.209 0.030 -0.536
H22 2.091 -0.794 0.735 -0.385 0.090 0.331
H23 1.309 -1.989 1.936 -0.064 1.714 -0.944

Bond to hydrogen, length, relaxed length, force on H away from its neighbour:
C1–H13 1.080 1.084 0.054
C1–H14 1.150 1.087 -1.644
C1–H15 1.137 1.089 -1.318
C6–H16 1.121 1.081 -1.135
C7–H17 1.068 1.090 0.720
C7–H18 1.143 1.088 -1.536
C10–H19 1.111 1.080 -0.944
C11–H20 1.108 1.080 -0.856
C11–H21 1.096 1.079 -0.573
C12–H22 1.095 1.080 -0.487
C12–H23 1.150 1.078 -1.957

## N#C[C@@H]1O[C@H]1CO

Energy above the relaxed shape: 1.300 eV

atom x y z Fx Fy Fz
N1 1.684 -2.558 -1.684 7.403 -16.919 -7.274
C2 1.289 -1.671 -1.315 -7.529 17.416 7.915
C3 0.814 -0.442 -0.671 -0.812 2.213 -0.692
O4 1.179 -0.197 0.680 -1.092 -0.513 0.127
C5 -0.255 -0.425 0.396 1.779 -0.924 -1.150
C6 -1.165 0.759 0.563 0.584 -0.238 1.773
O7 -0.588 1.967 0.170 0.856 0.558 -0.034
H8 0.880 0.536 -1.289 -0.099 -2.011 0.775
H9 -0.626 -1.422 0.705 0.282 0.799 0.003
H10 -1.408 0.802 1.651 -0.111 -0.076 -0.600
H11 -2.079 0.583 0.021 -0.256 0.155 -0.320
H12 0.226 2.141 0.696 -1.004 -0.460 -0.523

Bond to hydrogen, length, relaxed length, force on H away from its neighbour:
C3–H8 1.159 1.081 -2.116
C5–H9 1.108 1.083 -0.813
C6–H10 1.116 1.094 -0.564
C6–H11 1.077 1.088 0.353
O7–H12 0.985 0.962 -1.191